# Calculated bond lengths and angles (gas phase, atoms numbered as in the SMILES, hydrogens last)

## C=C(C)C[C@H](F)C(=O)O

bond	length (Å)
C1=C2	1.335
C2-C3	1.500
C2-C4	1.506
C4-C5	1.526
C5-F6	1.375
C5-C7	1.515
C7=O8	1.196
C7-O9	1.348

angle	value (degrees)
C1-C2-C3	122.3
C1-C2-C4	120.2
C3-C2-C4	117.5
C2-C4-C5	114.1
C4-C5-F6	110.5
C4-C5-C7	111.2
F6-C5-C7	108.5
C5-C7-O8	126.0
C5-C7-O9	109.8
O8-C7-O9	124.2

## C=C[C@H](CC(=C)C)C(=O)O

bond	length (Å)
C1=C2	1.331
C2-C3	1.500
C3-C4	1.543
C4-C5	1.504
C5=C6	1.335
C5-C7	1.500
C3-C8	1.511
C8=O9	1.203
C8-O10	1.347

angle	value (degrees)
C1-C2-C3	123.7
C2-C3-C4	110.6
C2-C3-C8	109.5
C4-C3-C8	108.1
C3-C4-C5	113.0
C4-C5-C6	121.0
C4-C5-C7	116.8
C6-C5-C7	122.2
C3-C8-O9	124.7
C3-C8-O10	112.5
O9-C8-O10	122.8

## C=C[C@H](CC(=O)O)C(=O)O

bond	length (Å)
C1=C2	1.331
C2-C3	1.505
C3-C4	1.521
C4-C5	1.502
C5=O6	1.203
C5-O7	1.346
C3-C8	1.514
C8=O9	1.204
C8-O10	1.342

angle	value (degrees)
C1-C2-C3	123.9
C2-C3-C4	110.7
C2-C3-C8	108.4
C4-C3-C8	109.6
C3-C4-C5	111.8
C4-C5-O6	125.3
C4-C5-O7	111.7
O6-C5-O7	123.0
C3-C8-O9	124.6
C3-C8-O10	112.0
O9-C8-O10	123.3

## C=C[C@H](CC(=O)OC)C(=O)O

bond	length (Å)
C1=C2	1.331
C2-C3	1.505
C3-C4	1.521
C4-C5	1.506
C5=O6	1.205
C5-O7	1.339
O7-C8	1.433
C3-C9	1.514
C9=O10	1.204
C9-O11	1.342

angle	value (degrees)
C1-C2-C3	123.8
C2-C3-C4	110.8
C2-C3-C9	108.5
C4-C3-C9	109.5
C3-C4-C5	111.6
C4-C5-O6	124.9
C4-C5-O7	111.3
O6-C5-O7	123.8
C5-O7-C8	114.4
C3-C9-O10	124.7
C3-C9-O11	112.0
O10-C9-O11	123.2

## C=C[C@H](CC1CC1)C(=O)O

bond	length (Å)
C1=C2	1.331
C2-C3	1.502
C3-C4	1.536
C4-C5	1.505
C5-C6	1.500
C6-C7	1.504
C3-C8	1.512
C8=O9	1.204
C8-O10	1.347
C7-C5	1.505

angle	value (degrees)
C1-C2-C3	123.9
C2-C3-C4	111.0
C2-C3-C8	108.7
C4-C3-C8	109.1
C3-C4-C5	113.0
C4-C5-C6	119.4
C4-C5-C7	119.8
C6-C5-C7	60.1
C5-C6-C7	60.1
C6-C7-C5	59.8
C3-C8-O9	124.6
C3-C8-O10	112.7
O9-C8-O10	122.6

## C=C[C@H](C[C@@H]1CO1)C(=O)O

bond	length (Å)
C1=C2	1.331
C2-C3	1.498
C3-C4	1.543
C4-C5	1.499
C5-C6	1.460
C6-O7	1.431
C3-C8	1.509
C8=O9	1.203
C8-O10	1.348
O7-C5	1.432

angle	value (degrees)
C1-C2-C3	123.4
C2-C3-C4	111.7
C2-C3-C8	110.6
C4-C3-C8	107.2
C3-C4-C5	111.1
C4-C5-C6	121.5
C4-C5-O7	115.0
C6-C5-O7	59.3
C5-C6-O7	59.3
C6-O7-C5	61.3
C3-C8-O9	125.4
C3-C8-O10	111.9
O9-C8-O10	122.6